Ladder of single atoms of C, H, N and O, C7H7NO, calculated

Start (Å):
H -0.07 1.09 -0.00
H 0.06 2.19 -0.00
H 0.00 3.17 0.09
H -0.02 4.10 -0.04
H 0.09 5.22 -0.00
H -0.03 6.14 -0.09
C 2.10 -0.04 -0.11
C 2.17 1.01 0.08
C 2.19 2.06 0.13
C 2.17 3.03 -0.07
C 2.21 4.10 -0.04
C 2.22 5.15 0.03
C 2.15 6.12 0.06
N 1.07 1.16 0.13
O 1.15 3.22 -0.07
H 1.03 5.25 0.09

Relaxed: C7H2NO, 2 H2 and H
Energy released: 5317 kJ/mol, ±2%

Relaxed positions (Å):
H (0.87, 0.40, -0.39); H (-1.35, 1.93, -0.23); H (-1.81, 4.58, 1.35); H (-2.54, 4.75, 1.38); H (0.12, 4.20, -1.75); H (0.43, 4.10, -2.42); C (3.96, 0.31, -0.43); C (2.85, 0.81, 0.01); C (2.00, 1.90, 0.36); C (1.82, 3.18, 0.56); C (2.09, 4.56, 0.62); C (2.52, 5.77, -0.17); C (2.83, 5.70, 1.09); N (1.44, 0.60, 0.44); O (0.77, 4.03, 0.90); H (2.47, 6.17, -1.17)

Heated to 2200 K, 1.5 ps at each temperature: C4HO, C3HN, 2 H2 (hydrogen) and H


Snake of single atoms of H and N, H5N7

Start (Å):
N (0.15, -0.02, 0.11); N (0.54, 0.75, 0.03); H (1.31, 1.28, -0.03); H (1.97, 0.77, -0.04); N (2.59, -0.07, 0.02); N (3.10, -1.03, -0.05); N (3.90, -1.32, 0.00); N (4.65, -0.60, 0.01); H (5.09, 0.15, 0.05); H (5.75, 1.02, 0.11); H (6.59, 1.25, -0.01); N (7.23, 0.35, 0.02)

Relaxed: H2N2, HN2, H2N and N2 (nitrogen)
Energy released: 44.4 eV, ±2%

Relaxed positions (Å):
N (0.71, 1.49, -0.27); N (-0.31, 2.07, -0.26); H (-0.30, 3.08, -0.51); H (1.99, -0.69, -0.17); N (2.99, -0.48, -0.05); N (3.85, -1.35, 0.00); N (6.80, -3.19, 0.07); N (7.02, -2.13, 0.25); H (3.21, 0.53, 0.03); H (5.38, 0.28, 0.30); H (6.24, 1.64, 0.50); N (5.29, 1.30, 0.35)

Heated to 2200 K, 1.5 ps at each temperature: H3N2, H2N and 2 N2